**Enthalpies of homolysis (computed, isolated molecules, 298.15 K, ±0.4 kcal/mol)**

Nc1ncnn1C(F)F

bond: radicals formed; enthalpy of homolysis (kcal/mol)
- C-H: Nc1n[c]nn1C(F)F + [H]; 118.6
- C-F: Nc1ncnn1[CH]F + [F]; 118.5
- C-N: [NH2] + FC(F)n1[c]ncn1; 115.7
- C-H: Nc1ncnn1[C](F)F + [H]; 104.5
- N-H: [NH]c1ncnn1C(F)F + [H]; 94.8
- C-N: NC1=NC=N[N]1 + F[CH]F; 84.4

Nc1ncon1

- C-H: Nc1n[c]on1 + [H]; 118.6
- C-N: [NH2] + [c]1ncon1; 115.3
- N-H: [NH]c1ncon1 + [H]; 98.9

Nc1nn[nH]n1

- C-N: [NH2] + [c]1nn[nH]n1; 116.3
- N-H: [NH]c1nn[nH]n1 + [H]; 97.4
- N-H: NC1=N[N]N=N1 + [H]; 95.8

Nc1nnc(C(=O)O)s1

- O-H: Nc1nnc(C([O])=O)s1 + [H]; 113.2
- C-N: [NH2] + O=C(O)c1nn[c]s1; 110.3
- C-O: Nc1nnc([C]=O)s1 + [OH]; 109.9
- C-C: Nc1nn[c]s1 + O=[C]O; 105.7
- N-H: [NH]c1nnc(C(=O)O)s1 + [H]; 93.9

Nc1nnc(NO)s1

- C-N: [NH2] + ONc1nn[c]s1; 106.5
- N-H: [NH]c1nnc(NO)s1 + [H]; 87.1
- C-N: Nc1nn[c]s1 + [NH]O; 85.1
- N-H: Nc1nnc([N]O)s1 + [H]; 73.7
- O-H: Nc1nnc(N[O])s1 + [H]; 73.1
- N-O: [NH]c1nnc(N)s1 + [OH]; 43.2

Nc1nnc(O)[nH]1

- C-O: Nc1nn[c][nH]1 + [OH]; 119.2
- C-N: [NH2] + Oc1nn[c][nH]1; 111.4
- N-H: [NH]c1nnc(O)[nH]1 + [H]; 84.8
- N-H: NC1=NN=C(O)[N]1 + [H]; 78.6
- O-H: Nc1nnc([O])[nH]1 + [H]; 75.8